## Bonds broken and formed (computed, isolated molecules, 298.15 K, bond dissociation enthalpies in kJ/mol, machine-learned potential, ±3 kJ/mol)

C#Cc1cc(CO)nc(C(N)=O)n1 + Cl → C#Cc1cc(C(O)Cl)nc(C(N)=O)n1 + [H][H]
Broken: C-H in C#Cc1cc(CO)nc(C(N)=O)n1 326.2, Cl-H in Cl 431.1
Formed: C-Cl in C#Cc1cc(C(O)Cl)nc(C(N)=O)n1 272.3, H-H in [H][H] 435.4
ΔH = 757.3 - 707.7 = 49.6 kJ/mol

C#Cc1cc(Cc2ccccc2)ncn1 + ClCl → C#Cc1cc(Cl)ncn1 + ClCc1ccccc1
Broken: C-C in C#Cc1cc(Cc2ccccc2)ncn1 368.3, Cl-Cl in ClCl 242.0
Formed: C-Cl in C#Cc1cc(Cl)ncn1 386.0, C-Cl in ClCc1ccccc1 299.6
ΔH = 610.3 - 685.6 = -75.3 kJ/mol